# Bonds broken and formed, computed (isolated molecules, 298.15 K, bond dissociation enthalpies in kcal/mol, from a machine-learned potential, ±0.5 kcal/mol)

C=CC(NC=CBr)C(C)C + water, O -> C=CC(O)C(C)C + NC=CBr: ΔH 6.1 kcal/mol
  broken: C-N in C=CC(NC=CBr)C(C)C 58.7, O-H in water, O 118.6
  formed: C-O in C=CC(O)C(C)C 81.9, N-H in NC=CBr 89.3

CC(C)(C)c1cnc(Cc2ccccc2)nc1 + chlorine, ClCl -> hydrogen chloride, Cl + CC(C)(C)c1cnc(C(Cl)c2ccccc2)nc1: ΔH -26.8 kcal/mol
  broken: H-C in CC(C)(C)c1cnc(Cc2ccccc2)nc1 82.4, Cl-Cl in chlorine, ClCl 57.8
  formed: H-Cl in hydrogen chloride, Cl 103.0, C-Cl in CC(C)(C)c1cnc(C(Cl)c2ccccc2)nc1 64.0

CCC1C(=O)NC1OC(C)=O + hydrogen, [H][H] -> CCC1C(=O)NC1OC=O + methane, C: ΔH -4.8 kcal/mol
  broken: C-C in CCC1C(=O)NC1OC(C)=O 95.6, H-H in hydrogen, [H][H] 104.1
  formed: C-H in CCC1C(=O)NC1OC=O 99.8, C-H in methane, C 104.7